# Computed electron affinities of radicals (isolated molecules, 298.15 K, from a machine-learned potential, ±0.5 kcal/mol)

{"radical": "[O]CC1CSCC1O", "anion": "[O-]CC1CSCC1O", "electron_affinity_kcal_per_mol": 67.3}
{"radical": "[O]C1CSCC1CO", "anion": "[O-]C1CSCC1CO", "electron_affinity_kcal_per_mol": 69.0}
{"radical": "[CH2]S(=O)(=O)c1ccc2ccc(OC)nc2c1", "anion": "[CH2-]S(=O)(=O)c1ccc2ccc(OC)nc2c1", "electron_affinity_kcal_per_mol": 57.3}
{"radical": "C=CC[C](C)C#N", "anion": "C=CC[C-](C)C#N", "electron_affinity_kcal_per_mol": 30.7}